Computed bond lengths and angles (gas phase, atoms numbered as in the SMILES, hydrogens last):

CC(=O)C(=O)CCC(=O)Br:

bond,length (Å)
C1-C2,1.496
C2=O3,1.210
C2-C4,1.535
C4=O5,1.210
C4-C6,1.507
C6-C7,1.516
C7-C8,1.504
C8=O9,1.182
C8-Br10,1.959

angle,value (degrees)
C1-C2-O3,124.7
C1-C2-C4,116.6
O3-C2-C4,118.8
C2-C4-O5,119.9
C2-C4-C6,116.5
O5-C4-C6,123.5
C4-C6-C7,111.6
C6-C7-C8,111.3
C7-C8-O9,127.4
C7-C8-Br10,112.0
O9-C8-Br10,120.6

C/C=C/N(C)CCC:

bond,length (Å)
C1-C2,1.498
C2=C3,1.341
C3-N4,1.388
N4-C5,1.443
N4-C6,1.453
C6-C7,1.525
C7-C8,1.521

angle,value (degrees)
C1-C2-C3,122.5
C2-C3-N4,127.4
C3-N4-C5,116.6
C3-N4-C6,115.5
C5-N4-C6,115.6
N4-C6-C7,115.2
C6-C7-C8,111.4

COC(=O)[C@@H]1NCC[C@@H](Cl)[C@H](CCC[C@H]2CO[C@@H]3NCNC[C@H]23)N1:

bond,length (Å)
C1-O2,1.435
O2-C3,1.326
C3=O4,1.210
C3-C5,1.524
C5-N6,1.432
N6-C7,1.456
C7-C8,1.547
C8-C9,1.516
C9-Cl10,1.811
C9-C11,1.554
C11-C12,1.529
C12-C13,1.526
C13-C14,1.532
C14-C15,1.530
C15-C16,1.553
C16-O17,1.419
O17-C18,1.435
C18-N19,1.422
N19-C20,1.467
C20-N21,1.440
N21-C22,1.454
C22-C23,1.531
C11-N24,1.454
N24-C5,1.460
C23-C15,1.540
C23-C18,1.527

angle,value (degrees)
C1-O2-C3,114.2
O2-C3-O4,124.2
O2-C3-C5,114.8
O4-C3-C5,121.1
C3-C5-N6,115.8
C3-C5-N24,105.1
N6-C5-N24,112.9
C5-N6-C7,117.7
N6-C7-C8,117.6
C7-C8-C9,115.3
C8-C9-Cl10,110.4
C8-C9-C11,113.8
Cl10-C9-C11,110.8
C9-C11-C12,110.8

C(=N/c1ccncc1)/OCCc1cncc2ncnnc12:

bond,length (Å)
C1=N2,1.263
N2-C3,1.409
C3:C4,1.390
C4:C5,1.388
C5:N6,1.336
N6:C7,1.337
C7:C8,1.387
C1-O9,1.344
O9-C10,1.429
C10-C11,1.518
C11-C12,1.502
C12:C13,1.372
C13:N14,1.363
N14:C15,1.309
C15:C16,1.419
C16:N17,1.354
N17:C18,1.308
C18:N19,1.370
N19:N20,1.295
N20:C21,1.366
C8:C3,1.393
C21:C12,1.419
C21:C16,1.401

angle,value (degrees)
N2-C1-O9,123.4
C1-N2-C3,118.1
N2-C3-C4,121.0
N2-C3-C8,120.9
C4-C3-C8,118.1
C3-C4-C5,118.6
C4-C5-N6,124.2
C5-N6-C7,116.4
N6-C7-C8,124.2
C7-C8-C3,118.6
C1-O9-C10,116.2
O9-C10-C11,106.8
C10-C11-C12,110.9
C11-C12-C13,121.9

C(=N\c1ccncc1)/OCCc1cncc2ncnnc12:

bond,length (Å)
C1=N2,1.267
N2-C3,1.402
C3:C4,1.394
C4:C5,1.387
C5:N6,1.338
N6:C7,1.334
C7:C8,1.390
C1-O9,1.333
O9-C10,1.440
C10-C11,1.524
C11-C12,1.498
C12:C13,1.370
C13:N14,1.368
N14:C15,1.307
C15:C16,1.422
C16:N17,1.351
N17:C18,1.311
C18:N19,1.365
N19:N20,1.299
N20:C21,1.361
C8:C3,1.395
C21:C12,1.420
C21:C16,1.401

angle,value (degrees)
N2-C1-O9,124.0
C1-N2-C3,118.2
N2-C3-C4,119.4
N2-C3-C8,122.7
C4-C3-C8,117.8
C3-C4-C5,118.7
C4-C5-N6,124.2
C5-N6-C7,116.4
N6-C7-C8,124.2
C7-C8-C3,118.7
C1-O9-C10,117.3
O9-C10-C11,110.7
C10-C11-C12,112.7
C11-C12-C13,122.2

C=C([C@@H]1CO1)[C@H]1CO1:

bond,length (Å)
C1=C2,1.332
C2-C3,1.485
C3-C4,1.468
C4-O5,1.428
C2-C6,1.485
C6-C7,1.468
C7-O8,1.428
O5-C3,1.421
O8-C6,1.421

angle,value (degrees)
C1-C2-C3,122.5
C1-C2-C6,122.6
C3-C2-C6,114.9
C2-C3-C4,121.3
C2-C3-O5,117.1
C4-C3-O5,59.2
C3-C4-O5,58.8
C4-O5-C3,62.0
C2-C6-C7,121.4
C2-C6-O8,117.1
C7-C6-O8,59.2
C6-C7-O8,58.8
C7-O8-C6,62.0